Reaction enthalpies from bond strengths (calculated, isolated molecules, 298.15 K, bond dissociation enthalpies in kJ/mol, ±2 kJ/mol):

CC(C#N)CCC#N + N (ammonia) -> CC(C#N)CCN + C#N (hydrogen cyanide)
Broken: C-C in CC(C#N)CCC#N 505, N-H in N (ammonia) 449
Formed: C-N in CC(C#N)CCN 362, C-H in C#N (hydrogen cyanide) 528
ΔH = 954 - 890 = 64 kJ/mol

CC(C#N)CCC(N)=O + O (water) -> NC(=O)O + CCC(C)C#N
Broken: C-C in CC(C#N)CCC(N)=O 373, O-H in O (water) 496
Formed: C-O in NC(=O)O 457, C-H in CCC(C)C#N 426
ΔH = 869 - 883 = -14 kJ/mol